**Bonds broken and formed, calculated (isolated molecules, 298.15 K, bond dissociation enthalpies in kJ/mol, machine-learned potential, ±2 kJ/mol)**

COP(OC)OCBr + CCl → COP(OC)OC + ClCBr
Broken: O-C in COP(OC)OCBr 243.7, C-Cl in CCl 349.7
Formed: O-C in COP(OC)OC 236.4, C-Cl in ClCBr 332.8
ΔH = 593.4 - 569.2 = 24.2 kJ/mol

COP(OC)OCC#N + OO → N#CO + COP(OC)OCO
Broken: C-C in COP(OC)OCC#N 482.0, O-O in OO 209.5
Formed: C-O in N#CO 491.9, C-O in COP(OC)OCO 415.8
ΔH = 691.5 - 907.7 = -216.2 kJ/mol